## Enthalpies of isomers (computed, isolated molecules, 298.15 K)

### C9H18N2O2S (±3 kJ/mol)

isomer: enthalpy above the lowest of these (kJ/mol)
CC(=O)N[C@@H]1C[C@@H](O[C@@H](C)S)C[C@@H]1N: 24.2
NC1(S(N)(=O)=O)C[C@@H]2CCCC[C@H]2C1: 0.0

### C12H19N5OS (±1.2 kJ/mol)

O=C(N[C@@H]1CCC[C@H]2CCCCN[C@H]21)c1nnsn1: 14.0
O=C(N[C@@H]1CCC[C@H]2CCCCN[C@@H]21)c1nnsn1: 10.6
O=C(N[C@@H]1CCC[C@@H]2CCCCN[C@H]21)c1nnsn1: 1.0
O=C(N[C@@H]1CCC[C@@H]2CCCCN[C@@H]21)c1nnsn1: 0.0

### C4H5NO (±0.7 kJ/mol)

C#C/C(C)=N/O: 1.2
C#C/C(C)=N\O: 0.0

### C5H11N (±0.7 kJ/mol)

CC/C=C\CN: 7.1
CC/C=C/CN: 0.0